## Calculated bonds broken and formed (isolated molecules, 298.15 K, bond dissociation enthalpies in kJ/mol, ±2 kJ/mol)

CP(C)CC(O)CO + Cl -> OCC(O)CCl + CPC
Broken: C-P in CP(C)CC(O)CO 310, Cl-H in Cl 431
Formed: C-Cl in OCC(O)CCl 359, P-H in CPC 335
ΔH = 741 - 694 = 47 kJ/mol